Computed proton affinities (gas phase, 298.15 K, from a machine-learned potential, ±0.02 eV)

C#Cc1cccnc1C#N:

ion formed: atom, proton affinity (eV)
C#Cc1ccc[nH+]c1C#N: N, 9.033
C#Cc1cccnc1C#[NH+]: N, 8.363

C#Cc1cccnc1C(=O)O:

C#Cc1ccc[nH+]c1C(=O)O: N, 9.472
C#Cc1cccnc1C(O)=[OH+]: O, 8.974

C#Cc1cccnc1C(=O)OO:

C#Cc1ccc[nH+]c1C(=O)OO: N, 9.374
C#Cc1cccnc1C(=[OH+])OO: O, 8.805

C#Cc1cccnc1Cc1ccccc1:

C#Cc1ccc[nH+]c1Cc1ccccc1: N, 9.996

C#Cc1cccnc1N:

C#Cc1ccc[nH+]c1N: N, 9.759
C#Cc1cccnc1[NH3+]: N, 9.013

C#Cc1cccnc1N=[N+]=[N-]:

C#Cc1ccc[nH+]c1N=[N+]=[N-]: N, 9.415

C#Cc1cccnc1OC:

C#Cc1ccc[nH+]c1OC: N, 9.501
C#Cc1cccnc1[OH+]C: O, 8.182

C#Cc1cccnc1P(C)(C)=O:

C#Cc1ccc[nH+]c1P(C)(C)=O: N, 10.013
C#Cc1cccnc1P(C)(C)=[OH+]: O, 10.009

C#Cc1cccnc1S:

C#Cc1ccc[nH+]c1S: N, 9.545
C#Cc1cccnc1[SH2+]: S, 8.136

C#Cc1ncccc1Cl:

C#Cc1[nH+]cccc1Cl: N, 9.473

C#Cc1ncccc1F:

C#Cc1[nH+]cccc1F: N, 9.420

C#Cc1ncccc1NC(C)=O:

C#Cc1[nH+]cccc1NC(C)=O: N, 9.728
C#Cc1ncccc1NC(C)=[OH+]: O, 9.021